Bonds broken and formed (computed, gas phase, 298.15 K, bond dissociation enthalpies in kcal/mol, from a machine-learned potential, ±0.6 kcal/mol)

glycine, NCC(=O)O + chlorine, ClCl → NC(Cl)C(=O)O + hydrogen chloride, Cl; broken C-H in glycine, NCC(=O)O 80.3, Cl-Cl in chlorine, ClCl 57.8; formed C-Cl in NC(Cl)C(=O)O 65.5, H-Cl in hydrogen chloride, Cl 103.0; ΔH 138.1 - 168.5 = -30.4 kcal/mol

O=C(O)CCl + hydrogen bromide, Br → O=C(O)Br + chloromethane, CCl; broken C-C in O=C(O)CCl 86.6, Br-H in hydrogen bromide, Br 87.2; formed C-Br in O=C(O)Br 68.8, C-H in chloromethane, CCl 99.1; ΔH 173.8 - 167.9 = 5.9 kcal/mol

C#CCC(=O)OC(=O)CC(C)(C)C + bromine, BrBr → CC(C)(C)Br + C#CCC(=O)OC(=O)CBr; broken C-C in C#CCC(=O)OC(=O)CC(C)(C)C 83.5, Br-Br in bromine, BrBr 46.0; formed C-Br in CC(C)(C)Br 71.1, C-Br in C#CCC(=O)OC(=O)CBr 62.4; ΔH 129.5 - 133.5 = -4.0 kcal/mol

C#CCC(=O)OC(=O)CC(N)=O + water, O → NC(=O)CC(=O)OC(=O)CO + acetylene, C#C; broken C-C in C#CCC(=O)OC(=O)CC(N)=O 118.7, O-H in water, O 118.6; formed C-O in NC(=O)CC(=O)OC(=O)CO 89.9, C-H in acetylene, C#C 133.2; ΔH 237.3 - 223.1 = 14.2 kcal/mol

C#CCCC(=O)OC(=O)CC#N + hydrogen, [H][H] → propyne, C#CC + CC(=O)OC(=O)CC#N; broken C-C in C#CCCC(=O)OC(=O)CC#N 75.1, H-H in hydrogen, [H][H] 104.1; formed C-H in propyne, C#CC 91.5, C-H in CC(=O)OC(=O)CC#N 98.9; ΔH 179.2 - 190.4 = -11.2 kcal/mol

C#CCCC(=O)OC(=O)CCCl + hydrogen sulfide, S → O=C(S)CCCl + C#CCCC(=O)O; broken C-O in C#CCCC(=O)OC(=O)CCCl 90.4, S-H in hydrogen sulfide, S 90.9; formed C-S in O=C(S)CCCl 74.5, O-H in C#CCCC(=O)O 110.5; ΔH 181.3 - 185.0 = -3.7 kcal/mol